# Geometry of CC[C@H]1CC[C@H](c2ccc(C#N)cc2)C1, C14H17N, calculated (gas phase, Å, at the energy minimum)

Rotational constants (GHz): 1.560, 0.251, 0.235

32
C14H17N
C 0.961 1.034 -0.670
H -1.330 2.474 0.714
C 1.294 0.500 -3.012
C 0.580 0.358 -1.834
H 0.690 1.432 1.382
C 0.014 -0.603 1.067
N 3.767 1.602 -5.241
C -2.064 0.532 1.457
H -1.594 -4.006 2.696
H -0.286 -0.292 -1.817
H 0.502 -1.297 0.384
C 3.162 1.483 -4.260
H -1.644 1.263 -0.521
H -1.856 0.820 2.491
C -1.298 -3.281 1.939
C 2.810 2.014 -1.895
H -3.142 0.588 1.304
C -1.857 -1.899 2.248
C -1.272 1.409 0.495
H -1.877 -1.203 0.226
H 2.395 2.387 0.170
H 0.994 -0.027 -3.906
C 2.416 1.333 -3.045
H -1.660 -3.638 0.974
H -0.209 -3.266 1.900
H 3.679 2.655 -1.924
C 2.083 1.859 -0.721
H -1.480 -1.556 3.216
H -2.944 -1.955 2.339
H 0.488 -0.731 2.043
C 0.173 0.873 0.600
C -1.496 -0.862 1.197